# Bond dissociation enthalpy by substituent (calculated, isolated molecules, 298.15 K, ±0.02 eV)

substituent: molecule, product, bond dissociation enthalpy (eV)
methylthio: CSC(O)C(=O)OCBr, CSC([O])C(=O)OCBr + [H], 4.535
H: O=C(CO)OCBr, [O]CC(=O)OCBr + [H], 4.750
methoxy: COC(O)C(=O)OCBr, COC([O])C(=O)OCBr + [H], 4.754
formyl: O=CC(O)C(=O)OCBr, [O]C(C=O)C(=O)OCBr + [H], 4.772
benzyl: O=C(OCBr)C(O)Cc1ccccc1, [O]C(Cc1ccccc1)C(=O)OCBr + [H], 4.814
bromo: O=C(OCBr)C(O)Br, [O]C(Br)C(=O)OCBr + [H], 4.852
cyano: N#CC(O)C(=O)OCBr, N#CC([O])C(=O)OCBr + [H], 4.866
carboxy: O=C(O)C(O)C(=O)OCBr, [O]C(C(=O)O)C(=O)OCBr + [H], 4.904

hydroxy: NCNS(=O)(=O)c1cccc(O)c1, [NH]CN + O=[S](=O)c1cccc(O)c1, 3.176
mercapto: NCNS(=O)(=O)c1cccc(S)c1, [NH]CN + O=[S](=O)c1cccc(S)c1, 3.181
methoxycarbonyl: COC(=O)c1cccc(S(=O)(=O)NCN)c1, COC(=O)c1cccc([S](=O)=O)c1 + [NH]CN, 3.185
ethynyl: C#Cc1cccc(S(=O)(=O)NCN)c1, C#Cc1cccc([S](=O)=O)c1 + [NH]CN, 3.186
formyl: NCNS(=O)(=O)c1cccc(C=O)c1, [NH]CN + O=Cc1cccc([S](=O)=O)c1, 3.190
dimethylamino: CN(C)c1cccc(S(=O)(=O)NCN)c1, CN(C)c1cccc([S](=O)=O)c1 + [NH]CN, 3.220
nitro: NCNS(=O)(=O)c1cccc([N+](=O)[O-])c1, [NH]CN + O=[N+]([O-])c1cccc([S](=O)=O)c1, 3.228
acetoxy: CC(=O)Oc1cccc(S(=O)(=O)NCN)c1, CC(=O)Oc1cccc([S](=O)=O)c1 + [NH]CN, 3.240

2-thienyl: O=CCC(CC1CC1)c1cccs1, O=CC[C](CC1CC1)c1cccs1 + [H], 3.625
vinyl: C=CC(CC=O)CC1CC1, C=C[C](CC=O)CC1CC1 + [H], 3.627
amino: NC(CC=O)CC1CC1, N[C](CC=O)CC1CC1 + [H], 3.912
silyl: O=CCC([SiH3])CC1CC1, O=CC[C]([SiH3])CC1CC1 + [H], 4.089
cyclopropyl: O=CCC(CC1CC1)C1CC1, O=CC[C](CC1CC1)C1CC1 + [H], 4.165
methyl: CC(CC=O)CC1CC1, C[C](CC=O)CC1CC1 + [H], 4.208
benzyl: O=CCC(Cc1ccccc1)CC1CC1, O=CC[C](Cc1ccccc1)CC1CC1 + [H], 4.217
difluoromethyl: O=CCC(CC1CC1)C(F)F, O=CC[C](CC1CC1)C(F)F + [H], 4.276